Bonds broken and formed (computed, isolated molecules, 298.15 K, bond dissociation enthalpies in kJ/mol, ±2 kJ/mol)

CC(=O)c1nc(C)cs1 + hydrogen, [H][H] -> Cc1csc(C=O)n1 + methane, C; broken C-C in CC(=O)c1nc(C)cs1 370.8, H-H in hydrogen, [H][H] 435.4; formed C-H in Cc1csc(C=O)n1 387.6, C-H in methane, C 438.0; ΔH 806.2 - 825.6 = -19.4 kJ/mol